**Deprotonation enthalpies (computed, isolated molecules, 298.15 K, machine-learned potential, ±0.5 kcal/mol)**

**CCCC(=O)NCCl**

ion formed: atom | deprotonation enthalpy (kcal/mol)
CCCC(=O)[N-]CCl: N | 347.7
CC[CH-]C(=O)NCCl: C | 365.2

**C=Cc1ncccc1N**

C=Cc1ncccc1[NH-]: N | 358.0

**ON=CF**

[O-]N=CF: O | 360.0

**C#CC1C=CC=CC=C1**

[C-]#CC1C=CC=CC=C1: C | 376.1